# Computed bond dissociation enthalpies (gas phase, 298.15 K, machine-learned potential, ±2 kJ/mol)

## C=Cc1ccncc1C(C)C

bond: radicals formed; bond dissociation enthalpy (kJ/mol)
C-C: [CH]=C + CC(C)c1[c]ccnc1; 470.3
C-C: C=Cc1[c]cncc1 + C[CH]C; 413.1
C-C: C=Cc1ccncc1[CH]C + [CH3]; 316.7
C-H: [CH]=Cc1ccncc1C(C)C + [H]; 465.9
C-H: C=[C]c1ccncc1C(C)C + [H]; 423.5
C-H: C=Cc1[c]cncc1C(C)C + [H]; 471.0
C-H: C=Cc1c[c]ncc1C(C)C + [H]; 450.3
C-H: C=Cc1ccn[c]c1C(C)C + [H]; 441.1
C-H: C=Cc1ccncc1[C](C)C + [H]; 370.1
C-H: [CH2]C(C)c1cnccc1C=C + [H]; 422.0

## C#CCC#CCCl

C-C: [C]#C + [CH2]C#CCCl; 462.4
C-C: C#C[CH2] + [C]#CCCl; 466.3
C-C: [C]#CCC#C + [CH2]Cl; 503.5
C-Cl: C#CCC#C[CH2] + [Cl]; 292.9
C-H: [C]#CCC#CCCl + [H]; 559.3
C-H: C#C[CH]C#CCCl + [H]; 337.9
C-H: C#CCC#C[CH]Cl + [H]; 364.8

## CC(=S)C1CCC1

C-C: [CH3] + S=[C]C1CCC1; 347.6
C-C: C[C]=S + [CH]1CCC1; 354.1
C-H: [CH2]C(=S)C1CCC1 + [H]; 348.4
C-H: CC(=S)[C]1CCC1 + [H]; 325.2
C-H: CC(=S)C1[CH]CC1 + [H]; 418.7
C-H: CC(=S)C1C[CH]C1 + [H]; 418.9

## Sc1ccc(-c2ccc(Cl)cc2)s1

C-S: [SH] + Clc1ccc(-c2cc[c]s2)cc1; 384.9
C-C: Sc1cc[c]s1 + Clc1cc[c]cc1; 515.6
C-Cl: Sc1ccc(-c2cc[c]cc2)s1 + [Cl]; 406.4
S-H: [S]c1ccc(-c2ccc(Cl)cc2)s1 + [H]; 305.4
C-H: Sc1[c]cc(-c2ccc(Cl)cc2)s1 + [H]; 486.4
C-H: Sc1c[c]c(-c2ccc(Cl)cc2)s1 + [H]; 480.6
C-H: Sc1ccc(-c2[c]cc(Cl)cc2)s1 + [H]; 472.4
C-H: Sc1ccc(-c2c[c]c(Cl)cc2)s1 + [H]; 479.0

## CN(C)CNc1cccc(C(=O)O)c1

C-N: [CH3] + C[N]CNc1cccc(C(=O)O)c1; 333.5
C-N: C[N]C + [CH2]Nc1cccc(C(=O)O)c1; 308.4
C-N: [CH2]N(C)C + [NH]c1cccc(C(=O)O)c1; 289.1
C-N: CN(C)C[NH] + O=C(O)c1c[c]ccc1; 426.7
C-C: CN(C)CNc1c[c]ccc1 + O=[C]O; 448.1
C-O: CN(C)CNc1cccc([C]=O)c1 + [OH]; 457.6
C-H: [CH2]N(C)CNc1cccc(C(=O)O)c1 + [H]; 388.0
C-H: CN(C)[CH]Nc1cccc(C(=O)O)c1 + [H]; 380.6
N-H: CN(C)C[N]c1cccc(C(=O)O)c1 + [H]; 376.8
C-H: CN(C)CNc1[c]ccc(C(=O)O)c1 + [H]; 473.2
C-H: CN(C)CNc1c[c]cc(C(=O)O)c1 + [H]; 471.1
C-H: CN(C)CNc1cc[c]c(C(=O)O)c1 + [H]; 479.9
O-H: CN(C)CNc1cccc(C([O])=O)c1 + [H]; 456.2
C-H: CN(C)CNc1[c]c(C(=O)O)ccc1 + [H]; 477.2

## NCC=CCCN

C-N: [NH2] + [CH2]C=CCCN; 296.6
C-C: [CH2]N + [CH]=CCCN; 391.5
C-C: [CH]=CCN + [CH2]CN; 425.5
C-C: [CH2]C=CCN + [CH2]N; 285.2
C-N: [CH2]CC=CCN + [NH2]; 361.0
N-H: [NH]CC=CCCN + [H]; 419.6
C-H: N[CH]C=CCCN + [H]; 325.1
C-H: NC[C]=CCCN + [H]; 454.0
C-H: NCC=[C]CCN + [H]; 452.8
C-H: NC[CH]C=CCN + [H]; 362.2
C-H: N[CH]CC=CCN + [H]; 383.8
N-H: [NH]CCC=CCN + [H]; 418.7